## Electron affinities of radicals, calculated (isolated molecules, 298.15 K, ±0.03 eV)

{"radical": "[CH2]C(=O)Nc1conn1", "anion": "[CH2-]C(=O)Nc1conn1", "electron_affinity_ev": 2.216}
{"radical": "[CH2]C(=O)Nc1coc(S(=O)(=O)COC(F)(F)F)n1", "anion": "[CH2-]C(=O)Nc1coc(S(=O)(=O)COC(F)(F)F)n1", "electron_affinity_ev": 2.351}
{"radical": "[CH2]C(=O)Nc1csc(CC(=O)C2CNc3cnncc3C2)c1", "anion": "[CH2-]C(=O)Nc1csc(CC(=O)C2CNc3cnncc3C2)c1", "electron_affinity_ev": 2.379}
{"radical": "[CH2]C(=O)Nc1cnnc(C)c1", "anion": "[CH2-]C(=O)Nc1cnnc(C)c1", "electron_affinity_ev": 2.406}
{"radical": "[CH2]C(=O)Nc1cnon1", "anion": "[CH2-]C(=O)Nc1cnon1", "electron_affinity_ev": 2.430}
{"radical": "[CH2]C(=O)Nc1cnnc(C(C)C)c1", "anion": "[CH2-]C(=O)Nc1cnnc(C(C)C)c1", "electron_affinity_ev": 2.487}
{"radical": "CC(=O)Nc1csc(CC(=O)[C]2CNc3cnncc3C2)c1", "anion": "CC(=O)Nc1csc(CC(=O)[C-]2CNc3cnncc3C2)c1", "electron_affinity_ev": 2.597}
{"radical": "CC(=O)Nc1csc([CH]C(=O)C2CNc3cnncc3C2)c1", "anion": "CC(=O)Nc1csc([CH-]C(=O)C2CNc3cnncc3C2)c1", "electron_affinity_ev": 2.673}
{"radical": "CC(=O)Nc1coc(S(=O)(=O)[CH]OC(F)(F)F)n1", "anion": "CC(=O)Nc1coc(S(=O)(=O)[CH-]OC(F)(F)F)n1", "electron_affinity_ev": 2.973}
{"radical": "CC(=O)[N]c1csc(CC(=O)C2CNc3cnncc3C2)c1", "anion": "CC(=O)[N-]c1csc(CC(=O)C2CNc3cnncc3C2)c1", "electron_affinity_ev": 2.990}
{"radical": "CC(=O)Nc1csc(CC(=O)C2C[N]c3cnncc3C2)c1", "anion": "CC(=O)Nc1csc(CC(=O)C2C[N-]c3cnncc3C2)c1", "electron_affinity_ev": 3.059}
{"radical": "CC(=O)[N]c1cnnc(C)c1", "anion": "CC(=O)[N-]c1cnnc(C)c1", "electron_affinity_ev": 3.407}
{"radical": "CC(=O)[N]c1cnnc(C(C)C)c1", "anion": "CC(=O)[N-]c1cnnc(C(C)C)c1", "electron_affinity_ev": 3.416}
{"radical": "CC(=O)[N]c1coc(S(=O)(=O)COC(F)(F)F)n1", "anion": "CC(=O)[N-]c1coc(S(=O)(=O)COC(F)(F)F)n1", "electron_affinity_ev": 3.469}
{"radical": "CC(=O)[N]c1cnon1", "anion": "CC(=O)[N-]c1cnon1", "electron_affinity_ev": 3.529}